## Computed bond dissociation enthalpies (isolated molecules, 298.15 K, some bonds left out, ±0.5 kcal/mol)

### COc1c[nH]c(S)n1

bond: radicals formed | bond dissociation enthalpy (kcal/mol)
C-O: methyl radical, [CH3] + [O]c1c[nH]c(S)n1 | 57.6
S-H: COc1c[nH]c([S])n1 + hydrogen atom, [H] | 70.9
N-H: COC1=C[N]C(S)=N1 + hydrogen atom, [H] | 77.8
C-S: COc1c[nH][c]n1 + sulfanyl radical, [SH] | 92.2
C-O: methoxy radical, C[O] + Sc1n[c]c[nH]1 | 107.1
C-H: COc1[c][nH]c(S)n1 + hydrogen atom, [H] | 114.9

### NCN1CCC(Br)CC1=O

C-Br: NCN1CC[CH]CC1=O + bromine atom, [Br] | 71.0
C-N: amino radical, [NH2] + [CH2]N1CCC(Br)CC1=O | 83.0
C-N: [CH2]N + O=C1CC(Br)CC[N]1 | 90.4
C-H: NCN1[CH]CC(Br)CC1=O + hydrogen atom, [H] | 90.6
C-H: N[CH]N1CCC(Br)CC1=O + hydrogen atom, [H] | 92.0
C-H: NCN1CCC(Br)[CH]C1=O + hydrogen atom, [H] | 92.6
C-H: NCN1C[CH]C(Br)CC1=O + hydrogen atom, [H] | 97.7
C-H: NCN1CC[C](Br)CC1=O + hydrogen atom, [H] | 97.9
N-H: [NH]CN1CCC(Br)CC1=O + hydrogen atom, [H] | 101.7

### COC(Cc1ccc(N)cc1)(OC)OC(F)(F)F

C-C: CO[C](OC)OC(F)(F)F + [CH2]c1ccc(N)cc1 | 75.9
C-O: methyl radical, [CH3] + COC([O])(Cc1ccc(N)cc1)OC(F)(F)F | 84.5
C-H: COC([CH]c1ccc(N)cc1)(OC)OC(F)(F)F + hydrogen atom, [H] | 87.5
N-H: COC(Cc1ccc([NH])cc1)(OC)OC(F)(F)F + hydrogen atom, [H] | 90.4
C-O: methoxy radical, C[O] + CO[C](Cc1ccc(N)cc1)OC(F)(F)F | 90.4
C-H: [CH2]OC(Cc1ccc(N)cc1)(OC)OC(F)(F)F + hydrogen atom, [H] | 97.3
C-O: CO[C](Cc1ccc(N)cc1)OC + [O]C(F)(F)F | 101.1
C-O: COC([O])(Cc1ccc(N)cc1)OC + F[C](F)F | 103.1
C-N: COC(Cc1cc[c]cc1)(OC)OC(F)(F)F + amino radical, [NH2] | 104.2
C-C: [CH2]C(OC)(OC)OC(F)(F)F + Nc1cc[c]cc1 | 105.1
C-H: COC(Cc1[c]cc(N)cc1)(OC)OC(F)(F)F + hydrogen atom, [H] | 112.2
C-H: COC(Cc1c[c]c(N)cc1)(OC)OC(F)(F)F + hydrogen atom, [H] | 113.0
C-F: COC(Cc1ccc(N)cc1)(OC)O[C](F)F + fluorine atom, [F] | 126.7